Computed electron affinities of radicals (gas phase, 298.15 K, from a machine-learned potential, ±2 kJ/mol)

radical,anion,electron affinity (kJ/mol)
C[Si](C)(C)C1=CC1c1ccc([NH])cc1,C[Si](C)(C)C1=CC1c1ccc([NH-])cc1,150
CC(=O)Oc1cccc(C(=O)[CH]S)c1,CC(=O)Oc1cccc(C(=O)[CH-]S)c1,201
[CH2]C(=O)Oc1cccc(C(=O)CS)c1,[CH2-]C(=O)Oc1cccc(C(=O)CS)c1,248
CC(=O)Oc1cccc(C(=O)C[S])c1,CC(=O)Oc1cccc(C(=O)C[S-])c1,257